## Geometry (computed, isolated molecules, Å, at the energy minimum)

22
C9H9N3O
H 2.253 -0.693 -0.886
N -2.904 -0.547 -1.355
C -3.121 0.148 -0.198
H 2.136 0.738 3.659
C 2.123 1.472 2.854
C 2.045 0.743 1.534
C -1.017 -0.105 -0.337
N 0.772 0.582 1.059
C -1.540 -0.727 -1.470
H 1.302 -1.785 -2.872
H -4.115 0.414 0.121
H 3.055 2.028 2.885
H -1.134 -1.832 -3.300
C 0.628 -1.317 -2.168
H -3.608 -0.863 -1.994
C -0.732 -1.351 -2.420
H 0.012 0.968 1.597
N -2.023 0.437 0.447
C 1.187 -0.695 -1.035
C 0.366 -0.078 -0.101
H 1.284 2.146 3.012
O 3.032 0.318 0.967

Structure: CC(=O)Nc1cccc2[nH]cnc12